**Calculated vibrations (gas phase, harmonic)**

**NN[C@H]1OCN[C@@](F)(OC(=O)c2cncnc2S(N)(=O)=O)[C@]1(F)Br, C9H11BrF2N6O5S**

Harmonic vibrations (cm^-1): 17, 28, 48, 62, 68, 89, 100, 105, 112, 149, 161, 165, 194, 202, 211, 231, 241, 281, 291, 300, 312, 317, 324, 328, 369, 376, 404, 426, 448, 463, 488, 521, 531, 538, 546, 571, 605, 610, 636, 674, 703, 755, 780, 791, 797, 811, 821, 872, 908, 922, 950, 956, 992, 1014, 1016, 1056, 1064, 1082, 1088, 1116, 1140, 1148, 1162, 1170, 1180, 1203, 1211, 1224, 1260, 1264, 1304, 1319, 1333, 1338, 1364, 1376, 1432, 1438, 1445, 1458, 1496, 1522, 1536, 1581, 1586, 1614, 1675, 1817, 2992, 3068, 3145, 3182, 3206, 3481, 3495, 3500, 3543, 3598, 3646
Zero-point energy: 152.2 kcal/mol
Entropy at 298.15 K (vibrations below 60 cm^-1 counted as 60): 655.6 J/(mol K)
Rotational constants (GHz): 0.361, 0.131, 0.114

**NN[C@H]1OCN[C@@](F)(OC(=O)c2cncnc2S(N)(=O)=O)[C@@]1(F)Br, C9H11BrF2N6O5S**

Harmonic vibrations (cm^-1): 11, 31, 47, 70, 81, 87, 105, 115, 118, 124, 157, 173, 178, 192, 213, 244, 258, 266, 288, 297, 304, 316, 317, 331, 349, 366, 390, 403, 436, 455, 462, 480, 518, 540, 559, 573, 600, 603, 636, 663, 690, 705, 756, 785, 794, 803, 809, 858, 906, 924, 945, 956, 1001, 1013, 1017, 1050, 1062, 1070, 1102, 1117, 1136, 1149, 1159, 1180, 1193, 1200, 1208, 1222, 1261, 1273, 1305, 1323, 1332, 1340, 1357, 1380, 1430, 1437, 1439, 1460, 1504, 1521, 1536, 1576, 1582, 1615, 1677, 1812, 2997, 3059, 3147, 3185, 3206, 3482, 3499, 3520, 3554, 3598, 3674
Zero-point energy: 151.9 kcal/mol
Entropy at 298.15 K (vibrations below 60 cm^-1 counted as 60): 656.6 J/(mol K)
Rotational constants (GHz): 0.377, 0.130, 0.114

**CO/C(C)=N\CS(C)(=O)=O, C5H11NO3S**

Harmonic vibrations (cm^-1): 43, 56, 91, 114, 184, 186, 202, 222, 262, 306, 329, 354, 370, 459, 482, 515, 610, 639, 709, 786, 805, 943, 972, 986, 1014, 1064, 1108, 1116, 1173, 1181, 1210, 1237, 1297, 1312, 1348, 1370, 1417, 1457, 1466, 1473, 1478, 1488, 1492, 1513, 1517, 1721, 3048, 3053, 3064, 3064, 3121, 3129, 3132, 3169, 3172, 3176, 3179
Zero-point energy: 106.3 kcal/mol
Entropy at 298.15 K (vibrations below 60 cm^-1 counted as 60): 446.7 J/(mol K)
Rotational constants (GHz): 2.152, 0.763, 0.684

**CS(=O)(=O)c1cc(C#Cc2cnnnc2)c(O)nn1, C10H7N5O3S**

Harmonic vibrations (cm^-1): 18, 23, 27, 49, 86, 107, 121, 162, 190, 203, 210, 255, 289, 314, 334, 362, 363, 380, 435, 462, 494, 512, 530, 537, 553, 571, 595, 648, 672, 689, 744, 776, 787, 795, 840, 933, 944, 948, 954, 978, 979, 986, 1061, 1088, 1114, 1157, 1189, 1195, 1198, 1237, 1300, 1344, 1352, 1382, 1387, 1394, 1420, 1454, 1464, 1474, 1539, 1587, 1604, 1631, 2290, 3066, 3171, 3189, 3201, 3202, 3222, 3758
Zero-point energy: 108.0 kcal/mol
Entropy at 298.15 K (vibrations below 60 cm^-1 counted as 60): 553.7 J/(mol K)
Rotational constants (GHz): 0.836, 0.128, 0.113